Molecules relaxed and distorted: calculated positions (Å); atoms in the order of the SMILES, hydrogens last

## C/C(=C\c1cccs1)c1ccc(C)cc1

Relaxed:
atom x y z
C1 -1.288 -1.639 0.276
C2 -0.618 -0.296 0.217
C3 -1.138 0.813 0.782
C4 -2.377 0.920 1.540
C5 -3.058 0.006 2.310
C6 -4.226 0.543 2.914
C7 -4.420 1.859 2.602
S8 -3.185 2.447 1.579
C9 0.675 -0.222 -0.499
C10 1.543 -1.317 -0.505
C11 2.768 -1.259 -1.158
C12 3.165 -0.114 -1.843
C13 4.471 -0.063 -2.584
C14 2.295 0.976 -1.850
C15 1.074 0.926 -1.194
H16 -0.958 -2.218 1.142
H17 -2.369 -1.529 0.345
H18 -1.052 -2.220 -0.614
H19 -0.584 1.739 0.679
H20 -2.716 -1.004 2.472
H21 -4.885 -0.019 3.556
H22 -5.220 2.506 2.919
H23 1.268 -2.221 0.021
H24 3.425 -2.120 -1.134
H25 4.325 -0.276 -3.644
H26 5.174 -0.794 -2.191
H27 4.926 0.923 -2.508
H28 2.572 1.874 -2.387
H29 0.411 1.779 -1.242

6.201 eV higher:
atom x y z
C1 -1.373 -1.682 0.138
C2 -0.836 -0.249 0.271
C3 -1.253 0.871 0.880
C4 -2.375 0.953 1.553
C5 -3.148 -0.015 2.278
C6 -4.384 0.494 2.965
C7 -4.428 1.810 2.650
S8 -3.229 2.523 1.499
C9 0.677 -0.226 -0.574
C10 1.571 -1.354 -0.580
C11 2.736 -1.313 -1.197
C12 3.150 -0.141 -1.793
C13 4.384 -0.034 -2.661
C14 2.224 1.001 -1.931
C15 0.976 0.868 -1.330
H16 -0.977 -2.170 1.153
H17 -2.344 -1.553 0.439
H18 -1.151 -2.219 -0.597
H19 -0.437 1.766 0.622
H20 -2.622 -1.089 2.452
H21 -4.894 -0.010 3.574
H22 -5.321 2.462 2.975
H23 1.153 -2.359 0.021
H24 3.429 -2.025 -1.149
H25 4.430 -0.299 -3.683
H26 5.294 -0.862 -2.147
H27 4.902 0.986 -2.517
H28 2.655 1.919 -2.476
H29 0.437 1.703 -1.339

## O[C@@H](CC(F)(F)F)c1ccc(Cl)cc1

Relaxed:
atom x y z
O1 1.977 0.847 -0.499
C2 0.686 0.899 0.074
C3 -0.321 1.576 -0.863
C4 -0.139 3.066 -0.960
F5 -0.999 3.612 -1.821
F6 1.098 3.407 -1.372
F7 -0.324 3.665 0.224
C8 0.239 -0.514 0.357
C9 0.805 -1.595 -0.310
C10 0.353 -2.888 -0.068
C11 -0.669 -3.091 0.846
Cl12 -1.234 -4.699 1.155
C13 -1.244 -2.026 1.527
C14 -0.782 -0.741 1.277
H15 2.259 1.744 -0.692
H16 0.711 1.448 1.020
H17 -0.231 1.150 -1.861
H18 -1.336 1.411 -0.506
H19 1.610 -1.425 -1.009
H20 0.791 -3.732 -0.580
H21 -2.031 -2.206 2.245
H22 -1.221 0.092 1.814

1.971 eV higher:
atom x y z
O1 1.977 0.847 -0.499
C2 0.686 0.899 0.074
C3 -0.321 1.576 -0.863
C4 -0.139 3.066 -0.960
F5 -0.999 3.612 -1.821
F6 1.098 3.407 -1.372
F7 -0.324 3.665 0.224
C8 0.125 -0.297 0.491
C9 0.805 -1.595 -0.310
C10 0.353 -2.888 -0.068
C11 -0.669 -3.091 0.846
Cl12 -1.234 -4.699 1.155
C13 -1.244 -2.026 1.527
C14 -0.782 -0.741 1.277
H15 2.259 1.744 -0.692
H16 0.711 1.448 1.020
H17 -0.231 1.150 -1.861
H18 -1.336 1.411 -0.506
H19 1.610 -1.425 -1.009
H20 0.791 -3.732 -0.580
H21 -2.031 -2.206 2.245
H22 -1.221 0.092 1.814